Calculated positions (Å), relaxed molecules. Atoms in the order of the SMILES, hydrogens last

C=CO[C@H](/C=C\C1CCC1)C(=O)OC

Bonds of each atom but hydrogen, with their lengths:
C1: C2 1.333, H15 1.077, H16 1.079
C2: C1 1.333, O3 1.358, H17 1.080
O3: C2 1.358, C4 1.412
C4: O3 1.412, C5 1.503, C11 1.527, H18 1.091
C5: C4 1.503, C6 1.335, H19 1.082
C6: C5 1.335, C7 1.485, H20 1.085
C7: C6 1.485, C8 1.548, C10 1.552, H21 1.090
C8: C7 1.548, C9 1.543, H22 1.088, H23 1.092
C9: C8 1.543, C10 1.543, H24 1.087, H25 1.089
C10: C7 1.552, C9 1.543, H26 1.088, H27 1.089
C11: C4 1.527, O12 1.205, O13 1.331
O12: C11 1.205
O13: C11 1.331, C14 1.432
C14: O13 1.432, H28 1.088, H29 1.083, H30 1.086

Angles: C1–C2–O3 128°, C2–O3–C4 116°, O3–C4–C5 107°, O3–C4–C11 113°, C5–C4–C11 109°, C4–C5–C6 125°, C5–C6–C7 127°, C6–C7–C8 119°, C6–C7–C10 118°, C8–C7–C10 88°, C7–C8–C9 88°, C8–C9–C10 88°, C7–C10–C9 88°, C4–C11–O12 123°, C4–C11–O13 112°, O12–C11–O13 125°, C11–O13–C14 114°

atom  x (Å)   y (Å)   z (Å)
C1    -1.078  -0.467  -3.564
C2    -1.706  -1.421  -2.876
O3    -1.607  -1.695  -1.550
C4    -0.741  -0.860  -0.811
C5    -0.632  -1.447  0.568
C6    0.375   -1.217  1.413
C7    1.552   -0.343  1.175
C8    2.939   -0.790  1.698
C9    3.228   0.682   2.061
C10   1.704   0.926   2.056
C11   -1.255  0.574   -0.703
O12   -0.524  1.531   -0.665
O13   -2.581  0.627   -0.595
C14   -3.108  1.951   -0.450
H15   -1.272  -0.395  -4.621
H16   -0.388  0.239   -3.129
H17   -2.396  -2.107  -3.344
H18   0.234   -0.802  -1.296
H19   -1.472  -2.065  0.858
H20   0.324   -1.680  2.393
H21   1.626   -0.045  0.129
H22   3.603   -1.298  1.002
H23   2.827   -1.401  2.596
H24   3.774   0.883   2.979
H25   3.711   1.203   1.236
H26   1.321   1.857   1.644
H27   1.275   0.758   3.043
H28   -2.851  2.550   -1.321
H29   -4.181  1.828   -0.370
H30   -2.704  2.422   0.441

CC(=O)[C@H](F)CN

Bonds of each atom but hydrogen, with their lengths:
C1: C2 1.497, H8 1.084, H9 1.088, H10 1.090
C2: C1 1.497, O3 1.209, C4 1.524
O3: C2 1.209
C4: C2 1.524, F5 1.394, C6 1.512, H11 1.090
F5: C4 1.394
C6: C4 1.512, N7 1.458, H12 1.089, H13 1.094
N7: C6 1.458, H14 1.010, H15 1.011

Angles: C1–C2–O3 124°, C1–C2–C4 118°, O3–C2–C4 118°, C2–C4–F5 110°, C2–C4–C6 111°, F5–C4–C6 109°, C4–C6–N7 109°

atom  x (Å)   y (Å)   z (Å)
C1    1.744   -0.241  -1.065
C2    0.598   0.688   -0.811
O3    0.075   1.364   -1.666
C4    0.048   0.791   0.607
F5    0.866   0.099   1.498
C6    -1.347  0.214   0.683
N7    -1.297  -1.195  0.312
H8    2.024   -0.188  -2.111
H9    1.440   -1.252  -0.801
H10   2.588   0.020   -0.427
H11   0.052   1.840   0.902
H12   -1.957  0.753   -0.040
H13   -1.748  0.403   1.683
H14   -2.229  -1.564  0.190
H15   -0.857  -1.731  1.048

COc1ccc(/N=C\C=C\[SiH3])cc1

Bonds of each atom but hydrogen, with their lengths:
C1: O2 1.412, H14 1.093, H15 1.092, H16 1.084
O2: C1 1.412, C3 1.362
C3: O2 1.362, C4 1.397, C13 1.391
C4: C3 1.397, C5 1.381, H17 1.081
C5: C4 1.381, C6 1.398, H18 1.081
C6: C5 1.398, N7 1.412, C12 1.390
N7: C6 1.412, C8 1.280
C8: N7 1.280, C9 1.465, H19 1.088
C9: C8 1.465, C10 1.345, H20 1.084
C10: C9 1.345, Si11 1.856, H21 1.088
Si11: C10 1.856, H22 1.474, H23 1.476, H24 1.475
C12: C6 1.390, C13 1.394, H25 1.081
C13: C3 1.391, C12 1.394, H26 1.079

Angles: C1–O2–C3 117°, O2–C3–C4 116°, O2–C3–C13 125°, C4–C3–C13 120°, C3–C4–C5 120°, C4–C5–C6 121°, C5–C6–N7 119°, C5–C6–C12 119°, N7–C6–C12 122°, C6–N7–C8 120°, N7–C8–C9 128°, C8–C9–C10 122°, C9–C10–Si11 123°, C6–C12–C13 121°, C3–C13–C12 120°

atom  x (Å)   y (Å)   z (Å)
C1    -0.131  -4.424  0.066
O2    -1.148  -3.646  -0.529
C3    -1.208  -2.334  -0.170
C4    -2.215  -1.582  -0.779
C5    -2.369  -0.244  -0.473
C6    -1.496  0.386   0.419
N7    -1.714  1.745   0.732
C8    -0.770  2.597   0.590
C9    0.560   2.384   0.014
C10   1.480   3.364   -0.024
Si11  3.157   3.136   -0.787
C12   -0.505  -0.371  1.034
C13   -0.358  -1.728  0.750
H14   -0.253  -4.472  1.151
H15   0.859   -4.027  -0.170
H16   -0.231  -5.419  -0.353
H17   -2.874  -2.073  -1.481
H18   -3.161  0.335   -0.927
H19   -0.988  3.618   0.897
H20   0.773   1.409   -0.409
H21   1.208   4.321   0.416
H22   3.259   1.749   -1.274
H23   4.216   3.393   0.209
H24   3.347   4.074   -1.910
H25   0.148   0.097   1.757
H26   0.414   -2.290  1.252

COC(=O)c1ccc(NC(C)=O)o1

Bonds of each atom but hydrogen, with their lengths:
C1: O2 1.430, H14 1.088, H15 1.087, H16 1.083
O2: C1 1.430, C3 1.344
C3: O2 1.344, O4 1.205, C5 1.458
O4: C3 1.205
C5: C3 1.458, C6 1.360, O13 1.370
C6: C5 1.360, C7 1.426, H17 1.075
C7: C6 1.426, C8 1.363, H18 1.071
C8: C7 1.363, N9 1.380, O13 1.347
N9: C8 1.380, C10 1.374, H19 1.005
C10: N9 1.374, C11 1.506, O12 1.212
C11: C10 1.506, H20 1.088, H21 1.086, H22 1.087
O12: C10 1.212
O13: C5 1.370, C8 1.347

Angles: C1–O2–C3 114°, O2–C3–O4 124°, O2–C3–C5 111°, O4–C3–C5 125°, C3–C5–C6 134°, C3–C5–O13 116°, C6–C5–O13 110°, C5–C6–C7 107°, C6–C7–C8 105°, C7–C8–N9 134°, C7–C8–O13 112°, N9–C8–O13 113°, C8–N9–C10 124°, N9–C10–C11 115°, N9–C10–O12 122°, C11–C10–O12 123°, C5–O13–C8 106°

atom  x (Å)   y (Å)   z (Å)
C1    -3.383  -0.889  3.354
O2    -2.341  -1.161  2.413
C3    -1.875  -0.069  1.783
O4    -2.281  1.050   1.973
C5    -0.818  -0.431  0.846
C6    -0.233  -1.609  0.501
C7    0.755   -1.314  -0.484
C8    0.682   0.037   -0.653
N9    1.353   0.950   -1.440
C10   2.357   0.616   -2.317
C11   2.937   1.772   -3.089
O12   2.731   -0.528  -2.462
O13   -0.256  0.597   0.135
H14   -4.235  -0.433  2.855
H15   -3.025  -0.219  4.132
H16   -3.653  -1.851  3.773
H17   -0.484  -2.571  0.910
H18   1.422   -1.977  -0.997
H19   1.073   1.910   -1.344
H20   2.622   1.687   -4.127
H21   4.020   1.694   -3.060
H22   2.632   2.742   -2.704

O=C[C@H](F)COc1ccccc1

Bonds of each atom but hydrogen, with their lengths:
O1: C2 1.202
C2: O1 1.202, C3 1.518, H13 1.101
C3: C2 1.518, F4 1.380, C5 1.507, H14 1.092
F4: C3 1.380
C5: C3 1.507, O6 1.411, H15 1.094, H16 1.093
O6: C5 1.411, C7 1.365
C7: O6 1.365, C8 1.395, C12 1.390
C8: C7 1.395, C9 1.384, H17 1.080
C9: C8 1.384, C10 1.395, H18 1.081
C10: C9 1.395, C11 1.386, H19 1.079
C11: C10 1.386, C12 1.394, H20 1.081
C12: C7 1.390, C11 1.394, H21 1.079

Angles: O1–C2–C3 122°, C2–C3–F4 109°, C2–C3–C5 111°, F4–C3–C5 110°, C3–C5–O6 107°, C5–O6–C7 117°, O6–C7–C8 116°, O6–C7–C12 124°, C8–C7–C12 120°, C7–C8–C9 120°, C8–C9–C10 121°, C9–C10–C11 119°, C10–C11–C12 121°, C7–C12–C11 119°

atom  x (Å)   y (Å)   z (Å)
O1    0.474   1.876   3.303
C2    0.070   2.501   2.359
C3    0.884   2.631   1.084
F4    0.253   3.526   0.244
C5    1.040   1.294   0.406
O6    -0.258  0.770   0.226
C7    -0.359  -0.452  -0.374
C8    -1.658  -0.924  -0.561
C9    -1.862  -2.154  -1.162
C10   -0.779  -2.925  -1.584
C11   0.508   -2.447  -1.393
C12   0.730   -1.210  -0.789
H13   -0.902  3.018   2.353
H14   1.869   3.030   1.334
H15   1.639   0.648   1.055
H16   1.547   1.425   -0.553
H17   -2.484  -0.313  -0.229
H18   -2.871  -2.514  -1.304
H19   -0.942  -3.883  -2.053
H20   1.357   -3.034  -1.714
H21   1.742   -0.861  -0.651

CC(=O)N[C@H]1O[C@@H]1F

Bonds of each atom but hydrogen, with their lengths:
C1: C2 1.508, H9 1.089, H10 1.088, H11 1.085
C2: C1 1.508, O3 1.213, N4 1.375
O3: C2 1.213
N4: C2 1.375, C5 1.409, H12 1.004
C5: N4 1.409, O6 1.452, C7 1.454, H13 1.081
O6: C5 1.452, C7 1.387
C7: C5 1.454, O6 1.387, F8 1.354, H14 1.077
F8: C7 1.354

Angles: C1–C2–O3 123°, C1–C2–N4 114°, O3–C2–N4 123°, C2–N4–C5 126°, N4–C5–O6 118°, N4–C5–C7 126°, O6–C5–C7 57°, C5–O6–C7 62°, C5–C7–O6 61°, C5–C7–F8 117°, O6–C7–F8 115°

atom  x (Å)   y (Å)   z (Å)
C1    -0.072  -0.435  2.325
C2    0.294   0.044   0.943
O3    1.190   0.837   0.744
N4    -0.434  -0.532  -0.071
C5    -0.359  -0.193  -1.437
O6    -0.866  1.102   -1.855
C7    0.487   0.839   -2.014
F8    0.879   0.670   -3.299
H9    0.590   -1.257  2.594
H10   -1.102  -0.780  2.393
H11   0.091   0.377   3.026
H12   -1.207  -1.115  0.195
H13   -0.673  -0.994  -2.091
H14   1.184   1.438   -1.452